Heats of reaction, computed (isolated molecules, 298.15 K, ±3 kJ/mol)

{"reaction": "OCN1CCC(O)C1 ⇌ OCN1C=CCC1 + water, O", "heat_of_reaction_kj_per_mol": 34, "delta_g_kj_per_mol": -15}
{"reaction": "OCN1CCC(O)C1 ⇌ O=CN1CCC(O)C1 + hydrogen, [H][H]", "heat_of_reaction_kj_per_mol": 8, "delta_g_kj_per_mol": -30}
{"reaction": "OCN1CCC(O)C1 + chlorine, ClCl ⇌ OCN1CC(O)C(Cl)C1 + hydrogen chloride, Cl", "heat_of_reaction_kj_per_mol": -126, "delta_g_kj_per_mol": -121}
{"reaction": "OCN1CCC(O)C1 ⇌ OCN1CC=CC1 + water, O", "heat_of_reaction_kj_per_mol": 49, "delta_g_kj_per_mol": 0}
{"reaction": "OCN1CCC(c2ccccc2)C1 ⇌ O=CN1CCC(c2ccccc2)C1 + hydrogen, [H][H]", "heat_of_reaction_kj_per_mol": 4, "delta_g_kj_per_mol": -34}
{"reaction": "OCN1CCC(c2ccccc2)C1 + chlorine, ClCl ⇌ OC(Cl)N1CCC(c2ccccc2)C1 + hydrogen chloride, Cl", "heat_of_reaction_kj_per_mol": -149, "delta_g_kj_per_mol": -148}
{"reaction": "OCN1CCC(c2ccccc2)C1 + chlorine, ClCl ⇌ OCN1CCC(c2ccc(Cl)cc2)C1 + hydrogen chloride, Cl", "heat_of_reaction_kj_per_mol": -123, "delta_g_kj_per_mol": -121}
{"reaction": "OCN1CCC(c2ccccc2)C1 + chlorine, ClCl ⇌ OCN1CCC(Cl)(c2ccccc2)C1 + hydrogen chloride, Cl", "heat_of_reaction_kj_per_mol": -127, "delta_g_kj_per_mol": -123}
{"reaction": "OCN1CCCC1 ⇌ O=CN1CCCC1 + hydrogen, [H][H]", "heat_of_reaction_kj_per_mol": 3, "delta_g_kj_per_mol": -33}
{"reaction": "OCN1CCCC1 + chlorine, ClCl ⇌ OCN1CCC(Cl)C1 + hydrogen chloride, Cl", "heat_of_reaction_kj_per_mol": -126, "delta_g_kj_per_mol": -124}
{"reaction": "OCN1CCCC1 + chlorine, ClCl ⇌ OC(Cl)N1CCCC1 + hydrogen chloride, Cl", "heat_of_reaction_kj_per_mol": -149, "delta_g_kj_per_mol": -149}
{"reaction": "ON1CCC(Br)C1 + chlorine, ClCl ⇌ ON1CCC(Cl)(Br)C1 + hydrogen chloride, Cl", "heat_of_reaction_kj_per_mol": -109, "delta_g_kj_per_mol": -105}
{"reaction": "ON1CCC(Br)C1 + chlorine, ClCl ⇌ ON1CC(Cl)C(Br)C1 + hydrogen chloride, Cl", "heat_of_reaction_kj_per_mol": -115, "delta_g_kj_per_mol": -112}
{"reaction": "ON1CCC(Br)C1 + ammonia, N ⇌ NC1CCN(O)C1 + hydrogen bromide, Br", "heat_of_reaction_kj_per_mol": 18, "delta_g_kj_per_mol": 22}
{"reaction": "ON1CCC(Br)C1 + hydrogen chloride, Cl ⇌ ON1CCC(Cl)C1 + hydrogen bromide, Br", "heat_of_reaction_kj_per_mol": 8, "delta_g_kj_per_mol": 8}
{"reaction": "ON1CCC(C(F)(F)F)C1 + methane, C ⇌ CC1CCN(O)C1 + fluoroform, FC(F)F", "heat_of_reaction_kj_per_mol": 44, "delta_g_kj_per_mol": 35}
{"reaction": "ON1CCC(C(F)(F)F)C1 + chlorine, ClCl ⇌ ON1CCC(C(F)(F)F)C1Cl + hydrogen chloride, Cl", "heat_of_reaction_kj_per_mol": -121, "delta_g_kj_per_mol": -119}
{"reaction": "ON1CCC(C(F)(F)F)C1 + chlorine, ClCl ⇌ ON1CC(Cl)C(C(F)(F)F)C1 + hydrogen chloride, Cl", "heat_of_reaction_kj_per_mol": -112, "delta_g_kj_per_mol": -110}
{"reaction": "ON1CCC(Cc2ccccc2)C1 + chlorine, ClCl ⇌ ON1CC(Cl)C(Cc2ccccc2)C1 + hydrogen chloride, Cl", "heat_of_reaction_kj_per_mol": -129, "delta_g_kj_per_mol": -126}
{"reaction": "ON1CCC(Cc2ccccc2)C1 + nitric acid, O[N+](=O)[O-] ⇌ O=[N+]([O-])c1ccc(CC2CCN(O)C2)cc1 + water, O", "heat_of_reaction_kj_per_mol": -131, "delta_g_kj_per_mol": -124}
{"reaction": "ON1CCC(Cc2ccccc2)C1 + chlorine, ClCl ⇌ ON1CCC(Cl)(Cc2ccccc2)C1 + hydrogen chloride, Cl", "heat_of_reaction_kj_per_mol": -135, "delta_g_kj_per_mol": -129}
{"reaction": "ON1CCC(Cc2ccccc2)C1 + chlorine, ClCl ⇌ ON1CCC(Cc2cccc(Cl)c2)C1 + hydrogen chloride, Cl", "heat_of_reaction_kj_per_mol": -126, "delta_g_kj_per_mol": -121}